Geometry (calculated, gas phase, Å, at the energy minimum)

N#CC(=O)C(=O)c1cccs1, C7H3NO2S:

Rotational constants (GHz): 2.584, 0.593, 0.482

14
C7H3NO2S
N -4.604 -0.792 -0.182
C -3.465 -0.672 -0.342
C -2.027 -0.536 -0.645
O -1.604 -0.760 -1.747
C -1.196 -0.102 0.569
O -1.798 0.034 1.616
C 0.231 0.123 0.419
C 1.050 0.020 -0.688
C 2.390 0.346 -0.390
C 2.559 0.688 0.928
S 1.109 0.618 1.815
H 0.691 -0.277 -1.659
H 3.192 0.331 -1.111
H 3.473 0.979 1.417

C[C@H](C1CCCCC1)[C@]1(NC(=O)Nc2nnn[nH]2)CCNC1, C14H25N7O:

Rotational constants (GHz): 0.856, 0.113, 0.107

47
C14H25N7O
C -0.025 1.713 -1.430
C 0.538 0.489 -0.704
C 0.640 -0.726 -1.659
C 1.954 -0.671 -2.446
C 2.142 -1.901 -3.327
C 0.963 -2.095 -4.272
C -0.347 -2.146 -3.495
C -0.525 -0.893 -2.642
C -0.177 0.191 0.640
N -0.108 1.439 1.413
C -0.496 1.549 2.703
O -1.023 0.656 3.350
N -0.249 2.793 3.266
C -0.604 3.116 4.551
N -0.404 4.291 5.101
N -0.901 4.174 6.366
N -1.376 2.999 6.578
N -1.196 2.305 5.431
C 0.499 -0.987 1.391
C -0.599 -2.057 1.529
N -1.637 -1.739 0.541
C -1.646 -0.284 0.487
H 0.472 1.842 -2.390
H -1.093 1.615 -1.620
H 0.122 2.641 -0.878
H 1.571 0.724 -0.416
H 0.685 -1.638 -1.056
H 2.791 -0.581 -1.750
H 1.963 0.228 -3.071
H 2.235 -2.785 -2.687
H 3.073 -1.820 -3.889
H 0.926 -1.261 -4.980
H 1.094 -3.005 -4.860
H -0.348 -3.030 -2.849
H -1.191 -2.253 -4.177
H -0.567 -0.025 -3.305
H -1.484 -0.933 -2.124
H 0.425 2.194 1.020
H 0.138 3.551 2.730
H -1.475 1.348 5.289
H 0.863 -0.665 2.363
H 1.354 -1.357 0.826
H -0.235 -3.071 1.378
H -1.043 -1.994 2.521
H -1.361 -2.106 -0.360
H -2.219 0.088 1.335
H -2.119 0.077 -0.424

C#Cc1c[nH]c(C(F)(F)F)n1, C6H3F3N2:

Rotational constants (GHz): 2.846, 0.628, 0.565

14
C6H3F3N2
C 2.882 1.876 1.476
C 2.002 1.192 1.017
C 0.972 0.375 0.476
C 0.977 -0.994 0.349
N -0.221 -1.313 -0.224
C -0.886 -0.145 -0.415
C -2.250 -0.099 -1.025
F -2.645 -1.348 -1.327
F -2.275 0.615 -2.145
F -3.150 0.419 -0.196
N -0.209 0.895 -0.010
H 3.650 2.489 1.877
H 1.711 -1.733 0.611
H -0.557 -2.228 -0.464

O=C(Br)CCC(=O)[C@H]1CO1, C6H7BrO3:

Rotational constants (GHz): 2.696, 0.374, 0.362

17
C6H7BrO3
O 1.460 -1.351 -0.984
C 1.193 -0.594 -1.853
Br 1.706 -0.979 -3.701
C 0.479 0.722 -1.721
C 0.050 0.961 -0.287
C -1.045 0.002 0.125
O -1.776 -0.528 -0.682
C -1.217 -0.274 1.582
C -0.064 -0.758 2.352
O -0.521 0.584 2.485
H -0.377 0.697 -2.395
H 1.153 1.497 -2.084
H 0.888 0.897 0.404
H -0.356 1.969 -0.179
H -2.214 -0.572 1.878
H 0.889 -0.878 1.852
H -0.249 -1.394 3.206

CC(C)[C@H]1N[C@H]1C#N, C6H10N2:

Rotational constants (GHz): 3.091, 1.537, 1.217

18
C6H10N2
C 0.288 1.749 -0.222
C 0.554 0.251 -0.301
C 1.156 -0.146 -1.643
C -0.720 -0.513 -0.071
N -0.585 -1.879 0.434
C -1.196 -0.851 1.298
C -0.424 -0.454 2.453
N 0.178 -0.095 3.373
H 1.206 2.310 -0.391
H -0.434 2.054 -0.982
H -0.105 2.030 0.755
H 1.248 -0.032 0.492
H 2.101 0.371 -1.807
H 1.341 -1.219 -1.682
H 0.483 0.118 -2.461
H -1.511 -0.327 -0.791
H -1.318 -2.477 0.071
H -2.262 -0.890 1.473

CC(C)[C@H]1N[C@@H]1C#N, C6H10N2:

Rotational constants (GHz): 4.409, 1.139, 0.989

18
C6H10N2
C -1.523 0.445 1.020
C -0.020 0.300 0.819
C 0.715 1.599 1.124
C 0.281 -0.134 -0.588
N 1.548 -0.832 -0.800
C 0.280 -1.574 -0.954
C -0.139 -1.950 -2.281
N -0.453 -2.237 -3.358
H -1.927 1.210 0.354
H -1.747 0.742 2.043
H -2.045 -0.489 0.814
H 0.361 -0.481 1.482
H 0.367 2.398 0.467
H 1.788 1.480 0.982
H 0.537 1.912 2.152
H -0.042 0.546 -1.370
H 1.923 -0.620 -1.718
H 0.096 -2.315 -0.189